# Computed reaction thermochemistry (isolated molecules, 298.15 K, from a machine-learned potential, ±3 kJ/mol)

reaction: type | heat of reaction (kJ/mol) | Gibbs energy of reaction (kJ/mol) | log10 K
O=C(O)C(C(=O)O)c1ccncc1 + methane (C) -> Cc1ccncc1 + malonic acid (O=C(O)CC(=O)O): exchange of groups with methane | 1 | -11 | 1.9
O=C(O)C(C(=O)O)c1ccncc1 + chlorine (ClCl) -> O=C(O)C(C(=O)O)c1ccncc1Cl + hydrogen chloride (Cl): chlorination of the aromatic ring | -118 | -115 | 20.1
O=C(O)C(C(=O)O)c1ccncc1 + methylamine (CN) -> CNC(=O)C(C(=O)O)c1ccncc1 + water (O): condensation of the acid with methylamine | -48 | -42 | 7.3
O=C(O)C(C(=O)O)c1ccncc1 + methane (C) -> CC(C(=O)O)c1ccncc1 + formic acid (O=CO): exchange of groups with methane | 17 | 9 | -1.6
CC(C)(C)CN=CCC(F)(F)F + chlorine (ClCl) -> CC(C)(C)C(Cl)N=CCC(F)(F)F + hydrogen chloride (Cl): chlorination of a saturated carbon | -133 | -129 | 22.6
CC(C)(C)CN=CCC(F)(F)F + methane (C) -> CC(F)(F)F + CC=NCC(C)(C)C: exchange of groups with methane | -1 | -9 | 1.6
CC(C)(C)CN=CCC(F)(F)F + chlorine (ClCl) -> CC(C)(CCl)CN=CCC(F)(F)F + hydrogen chloride (Cl): chlorination of a saturated carbon | -124 | -119 | 20.9
CC(C)(C)CN=CCC(F)(F)F + hydrogen ([H][H]) -> CC(C)(C)CNCCC(F)(F)F: hydrogenation of the C=N bond | -85 | -48 | 8.4
CNC(C(CSc1ccccc1)c1cnc2c(c1)OCO2)N(C)C + chlorine (ClCl) -> CNC(C(CSc1ccccc1)c1cnc2c(c1Cl)OCO2)N(C)C + hydrogen chloride (Cl): chlorination of the aromatic ring | -106 | -104 | 18.2
CNC(C(CSc1ccccc1)c1cnc2c(c1)OCO2)N(C)C + hydrogen peroxide (OO) -> CNC(C(CS(=O)c1ccccc1)c1cnc2c(c1)OCO2)N(C)C + water (O): oxidation of the sulfur atom with hydrogen peroxide | -208 | -205 | 35.9
CNC(C(CSc1ccccc1)c1cnc2c(c1)OCO2)N(C)C + chlorine (ClCl) -> CNC(C(CSc1ccccc1)c1cc2c(nc1Cl)OCO2)N(C)C + hydrogen chloride (Cl): chlorination of the aromatic ring | -107 | -104 | 18.1
CNC(C(CSc1ccccc1)c1cnc2c(c1)OCO2)N(C)C + methane (C) -> CC(CSc1ccccc1)c1cnc2c(c1)OCO2 + CNCN(C)C: exchange of groups with methane | 18 | 6 | -1.0